# Electron affinities of radicals (calculated, isolated molecules, 298.15 K, from a machine-learned potential, ±2 kJ/mol)

radical,anion,electron affinity (kJ/mol)
C=CCN=C[CH]S(C)(=O)=O,C=CCN=C[CH-]S(C)(=O)=O,266.7
[CH2]S(=O)(=O)CC=NCC=C,C=CCN=CCS([CH2-])(=O)=O,231.8